**Bonds broken and formed, computed (gas phase, 298.15 K, bond dissociation enthalpies in kJ/mol, ±2 kJ/mol)**

O=[N+]([O-])c1ccc2cccnc2c1 + Cl -> O=[N+]([O-])c1ccc2cccnc2c1Cl + [H][H]
Broken: C-H in O=[N+]([O-])c1ccc2cccnc2c1 493, Cl-H in Cl 431
Formed: C-Cl in O=[N+]([O-])c1ccc2cccnc2c1Cl 388, H-H in [H][H] 435
ΔH = 924 - 823 = 101 kJ/mol